# Deprotonation enthalpies, calculated (gas phase, 298.15 K, ±1.8 kJ/mol)

## O=CC(=O)CF

| ion formed | atom | deprotonation enthalpy (kJ/mol) |
| --- | --- | --- |
| O=CC(=O)[CH-]F | C | 1448.5 |

## O=CCB(O)O

| ion formed | atom | deprotonation enthalpy (kJ/mol) |
| --- | --- | --- |
| O=C[CH-]B(O)O | C | 1437.6 |
| O=CCB([O-])O | O | 1469.9 |

## O=CCBr

| ion formed | atom | deprotonation enthalpy (kJ/mol) |
| --- | --- | --- |
| O=C[CH-]Br | C | 1476.9 |

## O=CCC(=O)Br

| ion formed | atom | deprotonation enthalpy (kJ/mol) |
| --- | --- | --- |
| O=C[CH-]C(=O)Br | C | 1332.9 |